**Computed geometry of NC[C@@]12CCC[C@@]1(C(N)=O)NCNC2, C9H18N4O (gas phase, Å, at the energy minimum)**

Rotational constants (GHz): 0.982, 0.745, 0.588

32
NC[C@@]12CCC[C@@]1(C(N)=O)NCNC2
C 0.4456 -0.8993 1.5060
H -2.7410 -1.1452 -1.2299
H -0.8833 -3.1871 -0.5947
C 0.5650 0.1962 0.4360
H -0.0760 -0.5190 2.3820
H -0.1922 1.7682 1.7190
O -2.1930 0.7046 1.2463
N -0.5855 -1.2079 -1.2829
N 3.1245 0.1817 0.3842
C -0.1186 2.4031 -0.3630
H 0.1070 -1.1136 -2.0141
H 0.8016 -2.6787 -0.6149
C -0.6408 0.0350 -0.5204
H 1.9270 -0.9661 -0.8217
C -0.6014 1.3205 -1.3561
C 1.8853 0.0212 -0.3634
H 1.4443 2.0706 1.1506
H 0.1025 1.1937 -2.1795
H 1.9106 0.7447 -1.1791
H 3.1648 1.0832 0.8386
N -0.3047 -2.0683 1.0227
C 0.4727 1.6642 0.8682
H -1.2702 -2.0070 1.3067
H -3.9058 -0.5653 -0.0438
H -1.5705 1.5524 -1.7958
H 0.6176 3.0513 -0.8360
C -0.2158 -2.3528 -0.3860
H 1.4343 -1.2276 1.8353
C -1.9920 0.0668 0.2259
H 3.2077 -0.5176 1.1087
N -2.9697 -0.6330 -0.3964
H -0.9502 3.0310 -0.0525